Distorted molecules, calculated positions (Å) and forces (kJ/mol/Å, ±0.9). Atoms in the order of the SMILES, hydrogens last

# COc1ccc(C[C@H]([SiH3])CC=O)cc1

Energy above the relaxed shape: 24.5 kJ/mol

30
positions, forces
C 3.102 -3.887 -0.332 -1.1 1.5 1.1
O 2.762 -3.070 0.770 2.2 -2.9 -1.1
C 1.697 -2.239 0.611 -1.5 2.1 0.1
C 1.353 -1.472 1.727 0.4 0.2 2.0
C 0.282 -0.600 1.665 -0.7 -0.4 -0.8
C -0.478 -0.464 0.498 -3.7 -2.5 0.1
C -1.620 0.515 0.428 15.1 -6.6 2.1
C -1.161 1.989 0.438 -64.8 5.8 -16.1
Si -2.762 3.085 0.384 352.5 202.3 167.6
C -0.154 2.289 -0.670 -6.7 4.3 1.2
C -0.732 2.280 -2.052 9.2 0.4 3.4
O -1.917 2.215 -2.285 -8.7 -0.5 -0.1
C -0.120 -1.232 -0.601 -1.6 0.0 -1.8
C 0.958 -2.120 -0.560 0.2 0.3 0.2
H 3.948 -4.486 -0.013 -0.4 0.6 -0.1
H 2.274 -4.542 -0.607 0.9 -0.4 -0.1
H 3.388 -3.285 -1.197 0.3 -0.3 0.4
H 1.935 -1.584 2.631 -0.2 -0.1 -0.7
H 0.022 -0.018 2.541 0.6 -0.3 -0.1
H -2.291 0.353 1.276 0.3 -0.2 0.8
H -2.204 0.328 -0.473 0.0 -3.6 -2.4
H -0.649 2.171 1.388 -16.0 10.2 -2.0
H -3.854 2.494 -0.158 -213.7 -118.7 -107.3
H -2.989 3.471 1.839 -18.7 -27.0 -59.1
H -2.361 4.399 -0.273 -39.9 -60.4 13.1
H 0.298 3.279 -0.534 -2.4 -2.3 -0.4
H 0.682 1.581 -0.654 -0.5 -0.3 -0.4
H -0.006 2.351 -2.881 -2.6 0.0 0.4
H -0.695 -1.149 -1.516 1.1 -0.5 1.4
H 1.198 -2.701 -1.436 0.6 -0.9 -1.2

# CC(=O)O[C@H](CC(=O)O)C1CCC1

Energy above the relaxed shape: 245.6 kJ/mol

27
positions, forces
C 1.465 2.495 2.011 -1.3 -0.6 -0.7
C 1.223 1.127 1.447 9.9 -0.6 3.3
O 1.673 0.102 1.886 -4.5 0.5 -0.7
O 0.424 1.202 0.362 -9.5 -3.8 -8.6
C 0.189 -0.025 -0.359 3.7 -1.4 19.7
C 0.189 0.349 -1.824 66.7 -3.9 31.7
C 1.527 0.854 -2.289 609.4 -32.5 271.9
O 2.882 0.693 -1.526 -775.0 101.7 -456.5
O 1.434 1.467 -3.487 67.0 -72.1 158.9
C -1.128 -0.623 0.065 -2.8 2.8 -4.4
C -1.267 -1.231 1.478 -0.9 -2.2 0.7
C -2.140 -2.344 0.856 0.4 1.9 2.0
C -1.511 -2.005 -0.513 1.7 -1.5 0.3
H 2.026 3.083 1.288 1.4 -1.1 -0.8
H 0.517 2.998 2.185 -0.9 0.4 0.4
H 2.025 2.410 2.935 0.3 -0.3 -0.3
H 1.008 -0.710 -0.138 1.3 2.1 -3.7
H -0.566 1.108 -2.030 7.6 8.9 -3.1
H -0.063 -0.523 -2.431 5.9 -3.9 -3.6
H 2.329 1.739 -3.722 20.6 5.4 -4.0
H -1.929 0.098 -0.118 -0.6 0.0 0.8
H -1.703 -0.610 2.256 0.4 0.5 -0.4
H -0.309 -1.617 1.822 0.6 0.4 -0.2
H -3.196 -2.079 0.879 0.5 -0.5 -0.5
H -2.017 -3.355 1.234 0.1 -0.4 -0.9
H -0.618 -2.605 -0.693 -0.6 0.4 0.4
H -2.147 -2.035 -1.396 -1.2 -0.3 -1.4